Electron affinities of radicals, computed (isolated molecules, 298.15 K, from a machine-learned potential, ±0.02 eV)

radical,anion,electron affinity (eV)
CC=CC(=O)[CH]CC,CC=CC(=O)[CH-]CC,1.827
CC(=N[O])c1ccc([N+](=O)[O-])cc1,CC(=N[O-])c1ccc([N+](=O)[O-])cc1,2.540